# Tautomers, computed (isolated molecules, 298.15 K, ±0.02 eV)

tautomer A	tautomer B	ΔH (A to B) (eV)	ΔG (A to B) (eV)
O=CCNS(=O)(=O)c1cccc(C(F)(F)F)c1	O=S(=O)(NC=CO)c1cccc(C(F)(F)F)c1	0.189	0.212
NC(=O)c1ncnc2snnc12	N=C(O)c1ncnc2snnc12	0.494	0.526
C#CCCC(=O)ON=CCC(=O)O	C#CCCC(=O)ON=CC=C(O)O	0.410	0.459
C#CCCC(=O)ON=CCC(=O)O	C#CCC=C(O)ONC=CC(=O)O	1.214	1.271
C#CCCC(=O)ON=CCC(=O)O	C#CCC=C(O)ON=CCC(=O)O	0.919	0.936
C#CCCC(=O)ON=CCC(=O)O	C#CCCC(=O)ONC=CC(=O)O	0.171	0.232
CC(=O)c1cccc(C(C)=O)n1	C=C(O)c1cccc(C(=C)O)n1	0.815	0.873
CC(=O)c1cccc(C(C)=O)n1	C=C(O)c1cccc(C(C)=O)n1	0.374	0.391
C#CC1CC(C=C)C(=O)O1	C#CC1CC(C=C)=C(O)O1	0.758	0.737
NC(=O)c1ccc(CF)cc1	N=C(O)c1ccc(CF)cc1	0.494	0.507
CC1C(Br)CC1C(N)=O	CC1C(Br)CC1C(=N)O	0.507	0.544
CC1C(Br)CC1C(N)=O	CC1C(=C(N)O)CC1Br	1.120	1.133